Calculated conformers of O=C(Oc1cocn1)[C@]12CC[C@H]1CCCO2 (gas phase, atoms numbered as in the SMILES, hydrogens last, from a machine-learned potential, ±0.004 eV)

conformer	shape	energy above the lowest (eV)
1	O1-C2-O3-C4 1°; C2-O3-C4-C5 -3°; O1-C2-C9-C10 50°; C2 on C9 axial; C10 on C9 axial; C11 on C12 axial	0.000
2	O1-C2-O3-C4 -1°; C2-O3-C4-C5 -2°; O1-C2-C9-C10 -8°; C2 on C9 axial; C10 on C9 axial; C11 on C12 axial	0.027
3	O1-C2-O3-C4 1°; C2-O3-C4-C5 2°; O1-C2-C9-C10 136°	0.036
4	O1-C2-O3-C4 0°; C2-O3-C4-C5 -1°; O1-C2-C9-C10 -63°; C2 on C9 axial; C10 on C9 axial; C11 on C12 axial	0.074
5	O1-C2-O3-C4 0°; C2-O3-C4-C5 -3°; O1-C2-C9-C10 -2°	0.095